Bond strengths (computed, gas phase, 298.15 K, ±2 kJ/mol):

**N#CC(N)C(=O)NCC=O**

{"bond": "C-C", "radicals_formed": "[C]#N + N[CH]C(=O)NCC=O", "bond_dissociation_enthalpy_kj_per_mol": 428.0}
{"bond": "C-N", "radicals_formed": "N#C[CH]C(=O)NCC=O + [NH2]", "bond_dissociation_enthalpy_kj_per_mol": 315.4}
{"bond": "C-C", "radicals_formed": "N#C[CH]N + O=[C]NCC=O", "bond_dissociation_enthalpy_kj_per_mol": 294.1}
{"bond": "C-N", "radicals_formed": "N#CC(N)[C]=O + [NH]CC=O", "bond_dissociation_enthalpy_kj_per_mol": 421.9}
{"bond": "C-N", "radicals_formed": "N#CC(N)C([NH])=O + [CH2]C=O", "bond_dissociation_enthalpy_kj_per_mol": 384.9}
{"bond": "C-C", "radicals_formed": "[CH2]NC(=O)C(N)C#N + [CH]=O", "bond_dissociation_enthalpy_kj_per_mol": 322.9}
{"bond": "C-H", "radicals_formed": "N#C[C](N)C(=O)NCC=O + [H]", "bond_dissociation_enthalpy_kj_per_mol": 308.2}
{"bond": "N-H", "radicals_formed": "N#CC([NH])C(=O)NCC=O + [H]", "bond_dissociation_enthalpy_kj_per_mol": 430.0}
{"bond": "N-H", "radicals_formed": "N#CC(N)C(=O)[N]CC=O + [H]", "bond_dissociation_enthalpy_kj_per_mol": 463.5}
{"bond": "C-H", "radicals_formed": "N#CC(N)C(=O)N[CH]C=O + [H]", "bond_dissociation_enthalpy_kj_per_mol": 339.3}
{"bond": "C-H", "radicals_formed": "N#CC(N)C(=O)NC[C]=O + [H]", "bond_dissociation_enthalpy_kj_per_mol": 381.3}

**O=C(C[N+](=O)[O-])c1cccc(F)c1**

{"bond": "C-C", "radicals_formed": "O=[C]c1cccc(F)c1 + [CH2][N+](=O)[O-]", "bond_dissociation_enthalpy_kj_per_mol": 334.0}
{"bond": "C-C", "radicals_formed": "O=[C]C[N+](=O)[O-] + Fc1c[c]ccc1", "bond_dissociation_enthalpy_kj_per_mol": 412.7}
{"bond": "C-F", "radicals_formed": "O=C(C[N+](=O)[O-])c1c[c]ccc1 + [F]", "bond_dissociation_enthalpy_kj_per_mol": 527.9}
{"bond": "C-H", "radicals_formed": "O=C([CH][N+](=O)[O-])c1cccc(F)c1 + [H]", "bond_dissociation_enthalpy_kj_per_mol": 409.4}
{"bond": "C-H", "radicals_formed": "O=C(C[N+](=O)[O-])c1[c]ccc(F)c1 + [H]", "bond_dissociation_enthalpy_kj_per_mol": 471.8}
{"bond": "C-H", "radicals_formed": "O=C(C[N+](=O)[O-])c1c[c]cc(F)c1 + [H]", "bond_dissociation_enthalpy_kj_per_mol": 475.5}
{"bond": "C-H", "radicals_formed": "O=C(C[N+](=O)[O-])c1cc[c]c(F)c1 + [H]", "bond_dissociation_enthalpy_kj_per_mol": 483.7}
{"bond": "C-H", "radicals_formed": "O=C(C[N+](=O)[O-])c1[c]c(F)ccc1 + [H]", "bond_dissociation_enthalpy_kj_per_mol": 479.3}
{"bond": "C-N", "radicals_formed": "[CH2]C(=O)c1cccc(F)c1 + O=[N+][O-]", "bond_dissociation_enthalpy_kj_per_mol": 211.5}

**CN1CCC(C(=O)Nc2cnc(NN)o2)CC1C=NO**

{"bond": "C-N", "radicals_formed": "[CH3] + NNc1ncc(NC(=O)C2CC[N]C(C=NO)C2)o1", "bond_dissociation_enthalpy_kj_per_mol": 325.8}
{"bond": "C-C", "radicals_formed": "CN1CC[CH]CC1C=NO + NNc1ncc(N[C]=O)o1", "bond_dissociation_enthalpy_kj_per_mol": 368.5}
{"bond": "C-N", "radicals_formed": "CN1CCC([C]=O)CC1C=NO + [NH]c1cnc(NN)o1", "bond_dissociation_enthalpy_kj_per_mol": 284.0}
{"bond": "C-N", "radicals_formed": "CN1CCC(C([NH])=O)CC1C=NO + NNc1nc[c]o1", "bond_dissociation_enthalpy_kj_per_mol": 489.6}
{"bond": "C-N", "radicals_formed": "CN1CCC(C(=O)Nc2cn[c]o2)CC1C=NO + [NH]N", "bond_dissociation_enthalpy_kj_per_mol": 392.0}
{"bond": "N-N", "radicals_formed": "CN1CCC(C(=O)Nc2cnc([NH])o2)CC1C=NO + [NH2]", "bond_dissociation_enthalpy_kj_per_mol": 191.1}
{"bond": "C-C", "radicals_formed": "CN1[CH]CC(C(=O)Nc2cnc(NN)o2)CC1 + [CH]=NO", "bond_dissociation_enthalpy_kj_per_mol": 368.6}
{"bond": "N-O", "radicals_formed": "CN1CCC(C(=O)Nc2cnc(NN)o2)CC1C=[N] + [OH]", "bond_dissociation_enthalpy_kj_per_mol": 250.6}
{"bond": "C-H", "radicals_formed": "[CH2]N1CCC(C(=O)Nc2cnc(NN)o2)CC1C=NO + [H]", "bond_dissociation_enthalpy_kj_per_mol": 382.5}
{"bond": "C-H", "radicals_formed": "CN1[CH]CC(C(=O)Nc2cnc(NN)o2)CC1C=NO + [H]", "bond_dissociation_enthalpy_kj_per_mol": 387.0}
{"bond": "C-H", "radicals_formed": "CN1C[CH]C(C(=O)Nc2cnc(NN)o2)CC1C=NO + [H]", "bond_dissociation_enthalpy_kj_per_mol": 422.6}
{"bond": "C-H", "radicals_formed": "CN1CC[C](C(=O)Nc2cnc(NN)o2)CC1C=NO + [H]", "bond_dissociation_enthalpy_kj_per_mol": 391.6}
{"bond": "N-H", "radicals_formed": "CN1CCC(C(=O)[N]c2cnc(NN)o2)CC1C=NO + [H]", "bond_dissociation_enthalpy_kj_per_mol": 345.4}
{"bond": "C-H", "radicals_formed": "CN1CCC(C(=O)Nc2[c]nc(NN)o2)CC1C=NO + [H]", "bond_dissociation_enthalpy_kj_per_mol": 498.6}
{"bond": "N-H", "radicals_formed": "CN1CCC(C(=O)Nc2cnc([N]N)o2)CC1C=NO + [H]", "bond_dissociation_enthalpy_kj_per_mol": 309.0}
{"bond": "N-H", "radicals_formed": "CN1CCC(C(=O)Nc2cnc(N[NH])o2)CC1C=NO + [H]", "bond_dissociation_enthalpy_kj_per_mol": 347.7}
{"bond": "C-H", "radicals_formed": "CN1CCC(C(=O)Nc2cnc(NN)o2)[CH]C1C=NO + [H]", "bond_dissociation_enthalpy_kj_per_mol": 420.3}
{"bond": "C-H", "radicals_formed": "CN1CCC(C(=O)Nc2cnc(NN)o2)C[C]1C=NO + [H]", "bond_dissociation_enthalpy_kj_per_mol": 324.4}
{"bond": "C-H", "radicals_formed": "CN1CCC(C(=O)Nc2cnc(NN)o2)CC1[C]=NO + [H]", "bond_dissociation_enthalpy_kj_per_mol": 427.6}
{"bond": "O-H", "radicals_formed": "CN1CCC(C(=O)Nc2cnc(NN)o2)CC1C=N[O] + [H]", "bond_dissociation_enthalpy_kj_per_mol": 358.2}